**Enthalpies of isomers, computed (isolated molecules, 298.15 K)**

**C15H21N3O5S (±0.3 kcal/mol)**

isomer	enthalpy above the lowest of these (kcal/mol)
NC[C@@]1(C(=O)OC(N)=O)C[C@@H](CS(=O)(=O)c2ccccc2)CCN1	0.0
NC[C@@]1(C(=O)OC(N)=O)C[C@H](CS(=O)(=O)c2ccccc2)CCN1	1.8

**C14H26N4O (±0.3 kcal/mol)**

isomer	enthalpy above the lowest of these (kcal/mol)
CC(=O)N[C@@H]1CC[C@@H]2NCCC[C@H]2N[C@@H]2NCC[C@@H]21	0.0
CC(=O)N[C@@H]1CC[C@@H]2NCCC[C@@H]2N[C@H]2NCC[C@H]21	3.9
CC(=O)N[C@@H]1CC[C@@H]2NCCC[C@@H]2N[C@@H]2NCC[C@H]21	1.2
CC(=O)N[C@@H]1CC[C@@H]2NCCC[C@H]2N[C@H]2NCC[C@H]21	2.8

**C6H6N4O2S (±0.6 kcal/mol)**

isomer	enthalpy above the lowest of these (kcal/mol)
CN(C)c1nc(C#N)sc1[N+](=O)[O-]	69.9
CS(=O)(=O)c1cc2[nH]nnc2cn1	14.2
NS(=O)(=O)c1n[nH]c2ccncc12	0.0
C=C[C@@]1([N+](=O)[O-])CNc2nsnc21	67.6
O=S(=O)(c1cc[nH]c1)c1ncn[nH]1	8.8

**C6H9NS (±0.4 kcal/mol)**

isomer	enthalpy above the lowest of these (kcal/mol)
C#C[C@@H]1CCS[C@@H]1N	37.4
CSc1ccc(C)[nH]1	4.1
CC#C[C@@H]1N[C@H]1SC	64.0
CN(C)c1cccs1 (2-dimethylaminothiophene)	15.2
N/C=C/C=C/C=C\S	28.5
CS/C(C)=C\CC#N	16.4
C#C[C@@H]1CCN(S)C1	54.3
C#CC/N=C/CSC	56.9
Cc1cscc1CN	2.8
CSC1C=CNC=C1	17.0
CCCc1ccsn1	0.0
CC#C/C=N\CSC	52.5

**C12H11NS (±0.2 kcal/mol)**

isomer	enthalpy above the lowest of these (kcal/mol)
C#C[C@@H](C=C)S/C=C\c1ccncc1	0.6
C#C[C@@H](C=C)S/C=C/c1ccncc1	0.0

**C7H10OSSi (±0.5 kcal/mol)**

isomer	enthalpy above the lowest of these (kcal/mol)
CC(=O)[SiH2]Cc1cccs1	13.5
C=CCO[SiH2]c1cccs1	0.0

**C7H9F3O2 (±0.2 kcal/mol)**

isomer	enthalpy above the lowest of these (kcal/mol)
FC(F)(F)O[C@@H]1CC[C@@H]1[C@@H]1CO1	1.9
FC(F)(F)O[C@@H]1CC[C@H]1[C@@H]1CO1	0.0
FC(F)(F)O[C@@H]1CC[C@H]1[C@H]1CO1	0.4
FC(F)(F)O[C@@H]1CC[C@@H]1[C@H]1CO1	2.8

**C10H19ClN2O (±0.6 kcal/mol)**

isomer	enthalpy above the lowest of these (kcal/mol)
CC(C)(C)/C(=N\O)[C@@H]1CCNC[C@H]1Cl	29.2
CN1C[C@@H]2[C@@H](CC[C@@H]2N)C[C@@H]1[C@H](O)Cl	0.0